Calculated reaction energies (isolated molecules, 298.15 K, ±0.05 eV)

| reaction | type | reaction enthalpy (eV) | ΔG (eV) |
| --- | --- | --- | --- |
| c1cc(CCc2ccns2)c2cn[nH]c2c1 + O[N+](=O)[O-] (nitric acid) = O=[N+]([O-])c1cc(CCc2cccc3[nH]ncc23)sn1 + O (water) | nitration of the aromatic ring with nitric acid | -1.169 | -1.091 |
| c1cc(CCc2ccns2)c2cn[nH]c2c1 + ClCl (chlorine) = ClC(Cc1ccns1)c1cccc2[nH]ncc12 + Cl (hydrogen chloride) | chlorination of a saturated carbon | -1.272 | -1.240 |
| c1cc(CCc2ccns2)c2cn[nH]c2c1 + C (methane) = CCc1cccc2[nH]ncc12 + Cc1ccns1 | exchange of groups with methane | 0.164 | 0.001 |
| c1cc(CCc2ccns2)c2cn[nH]c2c1 + O[N+](=O)[O-] (nitric acid) = O=[N+]([O-])c1cnsc1CCc1cccc2[nH]ncc12 + O (water) | nitration of the aromatic ring with nitric acid | -1.238 | -1.146 |
| c1cc(CCc2ccns2)c2cn[nH]c2c1 + ClCl (chlorine) = ClC(Cc1cccc2[nH]ncc12)c1ccns1 + Cl (hydrogen chloride) | chlorination of a saturated carbon | -1.239 | -1.213 |
| c1cc(CCc2ccns2)c2cn[nH]c2c1 + ClCl (chlorine) = Clc1n[nH]c2cccc(CCc3ccns3)c12 + Cl (hydrogen chloride) | chlorination of the aromatic ring | -1.206 | -1.177 |
| c1cc(CCc2ccns2)c2cn[nH]c2c1 + ClCl (chlorine) = Clc1cc(CCc2cccc3[nH]ncc23)sn1 + Cl (hydrogen chloride) | chlorination of the aromatic ring | -1.274 | -1.239 |
| c1cc(CCc2ncoc2Nc2ncno2)c2ccsc2c1 + ClCl (chlorine) = ClC(Cc1cccc2sccc12)c1ncoc1Nc1ncno1 + Cl (hydrogen chloride) | chlorination of a saturated carbon | -1.202 | -1.165 |
| c1cc(CCc2ncoc2Nc2ncno2)c2ccsc2c1 + C (methane) = CCc1ncoc1Nc1ncno1 + Cc1cccc2sccc12 | exchange of groups with methane | 0.329 | 0.119 |
| c1cc(CCc2ncoc2Nc2ncno2)c2ccsc2c1 + ClCl (chlorine) = Clc1csc2cccc(CCc3ncoc3Nc3ncno3)c12 + Cl (hydrogen chloride) | chlorination of the aromatic ring | -1.121 | -1.083 |
| c1cc(CCc2ncoc2Nc2ncno2)c2ccsc2c1 + ClCl (chlorine) = Clc1ccc2sccc2c1CCc1ncoc1Nc1ncno1 + Cl (hydrogen chloride) | chlorination of the aromatic ring | -1.255 | -1.221 |
| c1cc(CCc2ncoc2Nc2ncno2)c2ccsc2c1 + ClCl (chlorine) = ClC(Cc1ncoc1Nc1ncno1)c1cccc2sccc12 + Cl (hydrogen chloride) | chlorination of a saturated carbon | -1.208 | -1.198 |
| c1cc(CCc2ncoc2Nc2ncno2)c2ccsc2c1 + O[N+](=O)[O-] (nitric acid) = O=[N+]([O-])c1csc2cccc(CCc3ncoc3Nc3ncno3)c12 + O (water) | nitration of the aromatic ring with nitric acid | -0.999 | -0.934 |
| c1cc(CCc2ncoc2Nc2ncno2)c2ccsc2c1 + O[N+](=O)[O-] (nitric acid) = O=[N+]([O-])c1cc2c(CCc3ncoc3Nc3ncno3)cccc2s1 + O (water) | nitration of the aromatic ring with nitric acid | -1.014 | -0.953 |
| c1cc(CCc2nnc3c(n2)CCNCC3)cnn1 + O[N+](=O)[O-] (nitric acid) = O=[N+]([O-])c1cc(CCc2nnc3c(n2)CCNCC3)cnn1 + O (water) | nitration of the aromatic ring with nitric acid | -1.180 | -1.098 |
| c1cc(CCc2nnc3c(n2)CCNCC3)cnn1 + ClCl (chlorine) = ClC(Cc1nnc2c(n1)CCNCC2)c1ccnnc1 + Cl (hydrogen chloride) | chlorination of a saturated carbon | -1.188 | -1.165 |
| c1cc(CCc2nnc3c(n2)CCNCC3)cnn1 + C (methane) = CCc1ccnnc1 + Cc1nnc2c(n1)CCNCC2 | exchange of groups with methane | 0.187 | 0.013 |
| c1cc(CCc2nnc3c(n2)CCNCC3)cnn1 + ClCl (chlorine) = Clc1cnncc1CCc1nnc2c(n1)CCNCC2 + Cl (hydrogen chloride) | chlorination of the aromatic ring | -1.311 | -1.264 |
| c1cc(CCc2nnc3c(n2)CCNCC3)cnn1 + C (methane) = CCc1nnc2c(n1)CCNCC2 + Cc1ccnnc1 | exchange of groups with methane | 0.191 | 0.012 |
| c1cc(CCc2nnc3c(n2)CCNCC3)cnn1 + O[N+](=O)[O-] (nitric acid) = O=[N+]([O-])c1cnncc1CCc1nnc2c(n1)CCNCC2 + O (water) | nitration of the aromatic ring with nitric acid | -1.118 | -1.026 |
| c1cc(CCc2nnc3c(n2)CCNCC3)cnn1 + ClCl (chlorine) = ClC1Cc2nc(CCc3ccnnc3)nnc2CCN1 + Cl (hydrogen chloride) | chlorination of a saturated carbon | -1.500 | -1.460 |
| c1cc(CCc2nnc3c(n2)CCNCC3)cnn1 + ClCl (chlorine) = Clc1cc(CCc2nnc3c(n2)CCNCC3)cnn1 + Cl (hydrogen chloride) | chlorination of the aromatic ring | -1.316 | -1.274 |